Conformers of COCC(N)=O, calculated (gas phase, atoms numbered as in the SMILES, hydrogens last, ±0.4 kJ/mol)

conformer,shape,relative energy (kJ/mol)
1,C1-O2-C3-C4 -179°; O2-C3-C4-N5 5°; C3-C4-N5-H12 -2°,0.0
2,C1-O2-C3-C4 -83°; O2-C3-C4-N5 -16°; C3-C4-N5-H12 -174°,2.7
3,C1-O2-C3-C4 -75°; O2-C3-C4-N5 -176°; C3-C4-N5-H12 13°,17.7

13
COCC(N)=O conformer 1, 0.0 kJ/mol
C -1.682 1.151 0.191
O -0.809 0.079 -0.096
C 0.508 0.360 0.314
C 1.442 -0.783 -0.032
N 0.881 -1.786 -0.738
O 2.607 -0.749 0.313
H -2.678 0.849 -0.115
H -1.685 1.376 1.261
H -1.390 2.050 -0.357
H 0.561 0.517 1.396
H 0.893 1.259 -0.177
H -0.095 -1.751 -0.966
H 1.448 -2.572 -0.994

13
COCC(N)=O conformer 2, 2.7 kJ/mol
C -1.744 0.097 -0.132
O -0.629 0.623 -0.830
C 0.413 -0.318 -0.941
C 1.306 -0.404 0.289
N 1.194 0.641 1.140
O 2.065 -1.340 0.450
H -2.491 0.883 -0.086
H -1.473 -0.205 0.883
H -2.156 -0.765 -0.660
H 1.041 -0.010 -1.776
H 0.036 -1.321 -1.148
H 1.823 0.696 1.919
H 0.615 1.421 0.892

13
COCC(N)=O conformer 3, 17.7 kJ/mol
C 0.417 1.280 1.535
O -0.648 1.212 0.602
C -0.784 -0.050 0.034
C 0.277 -0.369 -1.018
N 0.088 -1.571 -1.635
O 1.215 0.356 -1.264
H 0.413 2.286 1.940
H 0.257 0.564 2.347
H 1.374 1.084 1.054
H -1.764 -0.085 -0.445
H -0.757 -0.839 0.798
H -0.774 -2.073 -1.539
H 0.686 -1.794 -2.409